## Calculated reaction enthalpies from bond strengths (isolated molecules, 298.15 K, bond dissociation enthalpies in kJ/mol, machine-learned potential, ±2 kJ/mol)

O=C(OCBr)OCC(F)(F)F + [H][H] -> Br + COC(=O)OCC(F)(F)F
Broken: Br-C in O=C(OCBr)OCC(F)(F)F 285.8, H-H in [H][H] 435.4
Formed: Br-H in Br 364.7, C-H in COC(=O)OCC(F)(F)F 420.3
ΔH = 721.2 - 785.0 = -63.8 kJ/mol